Enthalpies of homolysis (computed, isolated molecules, 298.15 K, some bonds left out, ±2 kJ/mol)

NC(=O)c1ncccc1Br:

bond	radicals formed	enthalpy of homolysis (kJ/mol)
C-Br	NC(=O)c1[c]cccn1 + bromine atom, [Br]	326.8
C-C	N[C]=O + Brc1[c]nccc1	398.2
C-N	amino radical, [NH2] + O=[C]c1ncccc1Br	424.5
C-H	NC(=O)c1n[c]ccc1Br + hydrogen atom, [H]	453.6
C-H	NC(=O)c1ncc[c]c1Br + hydrogen atom, [H]	475.3
C-H	NC(=O)c1nc[c]cc1Br + hydrogen atom, [H]	475.8
N-H	[NH]C(=O)c1ncccc1Br + hydrogen atom, [H]	481.7

NC(=O)c1ncccc1C1CC1:

bond	radicals formed	enthalpy of homolysis (kJ/mol)
C-C	N[C]=O + [c]1ncccc1C1CC1	399.8
C-H	NC(=O)c1ncccc1[C]1CC1 + hydrogen atom, [H]	409.2
C-N	amino radical, [NH2] + O=[C]c1ncccc1C1CC1	431.3
C-H	NC(=O)c1ncccc1C1[CH]C1 + hydrogen atom, [H]	451.6
C-H	NC(=O)c1n[c]ccc1C1CC1 + hydrogen atom, [H]	452.4
C-H	NC(=O)c1ncc[c]c1C1CC1 + hydrogen atom, [H]	464.8
C-C	NC(=O)c1[c]cccn1 + [CH]1CC1	470.3
C-H	NC(=O)c1nc[c]cc1C1CC1 + hydrogen atom, [H]	473.2
N-H	[NH]C(=O)c1ncccc1C1CC1 + hydrogen atom, [H]	480.8

NC(=O)c1ncccc1Cc1ccccc1:

bond	radicals formed	enthalpy of homolysis (kJ/mol)
C-H	NC(=O)c1ncccc1[CH]c1ccccc1 + hydrogen atom, [H]	353.0
C-C	[CH2]c1cccnc1C(N)=O + phenyl radical, [c]1ccccc1	382.5
C-C	NC(=O)c1[c]cccn1 + benzyl radical, [CH2]c1ccccc1	385.4
C-C	N[C]=O + [c]1ncccc1Cc1ccccc1	409.7
C-N	amino radical, [NH2] + O=[C]c1ncccc1Cc1ccccc1	434.1
C-H	NC(=O)c1n[c]ccc1Cc1ccccc1 + hydrogen atom, [H]	452.5
C-H	NC(=O)c1ncccc1Cc1[c]cccc1 + hydrogen atom, [H]	469.5
C-H	NC(=O)c1ncc[c]c1Cc1ccccc1 + hydrogen atom, [H]	470.4
C-H	NC(=O)c1ncccc1Cc1c[c]ccc1 + hydrogen atom, [H]	471.4
C-H	NC(=O)c1ncccc1Cc1cc[c]cc1 + hydrogen atom, [H]	473.0
C-H	NC(=O)c1nc[c]cc1Cc1ccccc1 + hydrogen atom, [H]	474.0
N-H	[NH]C(=O)c1ncccc1Cc1ccccc1 + hydrogen atom, [H]	483.1

NC(=O)c1ncccc1Cl:

bond	radicals formed	enthalpy of homolysis (kJ/mol)
C-Cl	NC(=O)c1[c]cccn1 + chlorine atom, [Cl]	388.3
C-C	N[C]=O + Clc1[c]nccc1	398.2
C-N	amino radical, [NH2] + O=[C]c1ncccc1Cl	425.3
C-H	NC(=O)c1n[c]ccc1Cl + hydrogen atom, [H]	453.9
C-H	NC(=O)c1nc[c]cc1Cl + hydrogen atom, [H]	475.9
C-H	NC(=O)c1ncc[c]c1Cl + hydrogen atom, [H]	477.6
N-H	[NH]C(=O)c1ncccc1Cl + hydrogen atom, [H]	481.6

NC(=O)c1ncccc1N:

bond	radicals formed	enthalpy of homolysis (kJ/mol)
N-H	[NH]c1cccnc1C(N)=O + hydrogen atom, [H]	403.5
C-C	N[C]=O + Nc1[c]nccc1	432.3
C-N	amino radical, [NH2] + Nc1cccnc1[C]=O	440.9
C-H	NC(=O)c1n[c]ccc1N + hydrogen atom, [H]	455.0
C-N	NC(=O)c1[c]cccn1 + amino radical, [NH2]	464.0
C-H	NC(=O)c1ncc[c]c1N + hydrogen atom, [H]	472.6
C-H	NC(=O)c1nc[c]cc1N + hydrogen atom, [H]	472.8
N-H	[NH]C(=O)c1ncccc1N + hydrogen atom, [H]	485.2

NC(=O)c1ncccc1[N+](=O)[O-]:

bond	radicals formed	enthalpy of homolysis (kJ/mol)
C-N	NC(=O)c1[c]cccn1 + O=[N+][O-]	275.1
C-C	N[C]=O + O=[N+]([O-])c1[c]nccc1	391.7
C-H	NC(=O)c1n[c]ccc1[N+](=O)[O-] + hydrogen atom, [H]	456.3
C-H	NC(=O)c1nc[c]cc1[N+](=O)[O-] + hydrogen atom, [H]	479.1
C-H	NC(=O)c1ncc[c]c1[N+](=O)[O-] + hydrogen atom, [H]	480.3
N-H	[NH]C(=O)c1ncccc1[N+](=O)[O-] + hydrogen atom, [H]	485.5

NCc1cccnc1Br:

bond	radicals formed	enthalpy of homolysis (kJ/mol)
C-N	amino radical, [NH2] + [CH2]c1cccnc1Br	310.1
C-Br	NCc1[c]nccc1 + bromine atom, [Br]	325.4
C-H	N[CH]c1cccnc1Br + hydrogen atom, [H]	334.2
C-C	[CH2]N + Brc1[c]cccn1	409.5
N-H	[NH]Cc1cccnc1Br + hydrogen atom, [H]	423.2
C-H	NCc1cc[c]nc1Br + hydrogen atom, [H]	454.6
C-H	NCc1[c]ccnc1Br + hydrogen atom, [H]	468.9
C-H	NCc1c[c]cnc1Br + hydrogen atom, [H]	475.9

NCc1cccnc1C(=O)O:

bond	radicals formed	enthalpy of homolysis (kJ/mol)
C-N	amino radical, [NH2] + [CH2]c1cccnc1C(=O)O	313.0
C-H	N[CH]c1cccnc1C(=O)O + hydrogen atom, [H]	319.6
C-C	[CH2]N + O=C(O)c1[c]cccn1	412.5
N-H	[NH]Cc1cccnc1C(=O)O + hydrogen atom, [H]	415.2
C-C	NCc1[c]nccc1 + O=[C]O	427.3
C-H	NCc1cc[c]nc1C(=O)O + hydrogen atom, [H]	457.2
C-H	NCc1[c]ccnc1C(=O)O + hydrogen atom, [H]	471.2
C-O	NCc1cccnc1[C]=O + hydroxyl radical, [OH]	472.7
O-H	NCc1cccnc1C([O])=O + hydrogen atom, [H]	473.9
C-H	NCc1c[c]cnc1C(=O)O + hydrogen atom, [H]	476.3